## Calculated conformers (isolated molecules, atoms numbered as in the SMILES, hydrogens last, ±0.1 kcal/mol)

### CC1CCN(C(=O)CC#N)CC1

conformer: shape | relative energy (kcal/mol)
1: C4-N5-C6-O7 -6°; N5-C6-C8-C9 -66° | 0.00
2: C4-N5-C6-O7 179°; N5-C6-C8-C9 -65° | 0.69
3: C4-N5-C6-O7 -179°; N5-C6-C8-C9 65° | 2.45
4: C4-N5-C6-O7 6°; N5-C6-C8-C9 -177° | 2.50
5: C4-N5-C6-O7 -4°; N5-C6-C8-C9 -57° | 4.96

### CC1CCN(C(=O)Nc2ccccn2)CC1

1: C4-N5-C6-O7 -149°; N5-C6-N8-C9 177°; C6-N8-C9-C10 15° | 0.00
2: C4-N5-C6-O7 177°; N5-C6-N8-C9 -177°; C6-N8-C9-C10 12° | 0.42
3: C4-N5-C6-O7 143°; N5-C6-N8-C9 -49°; C6-N8-C9-C10 9° | 2.70
4: C4-N5-C6-O7 -1°; N5-C6-N8-C9 -47°; C6-N8-C9-C10 8° | 2.95
5: C4-N5-C6-O7 1°; N5-C6-N8-C9 179°; C6-N8-C9-C10 -4° | 4.12

### C[C@H]1CCN(/C=C\c2cn(C#N)cn2)O1

1: C4-N5-C6-C7 72°; C6-C7-C8-C9 9° | 0.00
2: C4-N5-C6-C7 -85°; C6-C7-C8-C9 -5° | 0.33
3: C4-N5-C6-C7 -176°; C6-C7-C8-C9 -5° | 0.70
4: C4-N5-C6-C7 -65°; C6-C7-C8-C9 -17° | 1.40
5: C4-N5-C6-C7 -58°; C6-C7-C8-C9 -20° | 1.62

### C[C@H]1CCN(/C=N/c2ccccc2)[C@](F)(S(C)(=O)=O)C1

1: C4-N5-C6-N7 1°; C6-N7-C8-C9 138°; N5-C14-S16-C17 63° | 0.00
2: C4-N5-C6-N7 11°; C6-N7-C8-C9 45°; N5-C14-S16-C17 165° | 0.03
3: C4-N5-C6-N7 7°; C6-N7-C8-C9 -47°; N5-C14-S16-C17 166° | 0.85
4: C4-N5-C6-N7 0°; C6-N7-C8-C9 -141°; N5-C14-S16-C17 165° | 2.82